# Reaction thermochemistry, computed (isolated molecules, 298.15 K, ±0.02 eV)

| reaction | heat of reaction (eV) | ΔG (eV) |
| --- | --- | --- |
| CSC(C)(C)CCl + C = CCCl + CSC(C)C | 0.216 | 0.095 |
| CSC(C)(C)CCl + OO = CS(=O)C(C)(C)CCl + O | -2.230 | -2.169 |
| CSC(C)(C)CCl + ClCl = CSC(C)(CCl)CCl + Cl | -1.167 | -1.125 |
| CSC(C)(C)CCl + ClCl = CC(C)(CCl)SCCl + Cl | -1.172 | -1.130 |
| CSC(C)(C)CCl + O = CSC(C)(C)CO + Cl | 0.189 | 0.216 |